Calculated geometry of OCc1cnc[nH]1, C4H6N2O (isolated molecules, Å, at the energy minimum)

Rotational constants (GHz): 7.288, 1.924, 1.636

13
C4H6N2O
O 1.314 1.573 1.167
C 0.011 1.459 0.603
C -0.199 0.160 -0.085
C -0.587 -0.166 -1.356
N -0.640 -1.532 -1.518
C -0.279 -2.025 -0.358
N -0.010 -1.047 0.547
H 1.949 1.471 0.455
H -0.193 2.266 -0.104
H -0.671 1.574 1.444
H -0.837 0.506 -2.158
H -0.193 -3.071 -0.120
H 0.334 -1.169 1.483